Computed isomers (gas phase, 298.15 K, machine-learned potential, ±0.01 eV)

C10H12N4O

isomer,ΔH relative to the lowest isomer listed (eV)
C(#C[C@H]1C[C@@H]2CCO[C@@H]2C1)c1nn[nH]n1,0.000
C(#C[C@H]1C[C@@H]2CCO[C@H]2C1)c1nn[nH]n1,0.574
C(#C[C@H]1C[C@H]2CCO[C@H]2C1)c1nn[nH]n1,0.060
C(#C[C@H]1C[C@H]2CCO[C@@H]2C1)c1nn[nH]n1,0.571

C16H31BrO2Si

isomer,ΔH relative to the lowest isomer listed (eV)
CC(C)COC(=O)[C@H]1CCCC[C@@H]([Si](C)(C)C)C[C@@H]1Br,0.020
CC(C)COC(=O)[C@H]1CCCC[C@@H]([Si](C)(C)C)C[C@H]1Br,0.039
CC(C)COC(=O)[C@H]1CCCC[C@H]([Si](C)(C)C)C[C@H]1Br,0.000
CC(C)COC(=O)[C@H]1CCCC[C@H]([Si](C)(C)C)C[C@@H]1Br,0.035

C6H9BrS2

isomer,ΔH relative to the lowest isomer listed (eV)
C=C[C@H](Br)S/C=C/SC,0.023
C=C[C@H](Br)S/C=C\SC,0.000

C14H16O3

isomer,ΔH relative to the lowest isomer listed (eV)
C=C(CO/C=C\Cc1ccccc1)OC(C)=O,0.000
C=C(CO/C=C/Cc1ccccc1)OC(C)=O,0.046

C8H9F3O2

isomer,ΔH relative to the lowest isomer listed (eV)
CC(=O)/C=C/[C@H]1C[C@H]1OC(F)(F)F,0.016
CC(=O)/C=C\[C@H]1C[C@@H]1OC(F)(F)F,0.073
CC(=O)/C=C\[C@H]1C[C@H]1OC(F)(F)F,0.071
CC(=O)/C=C/[C@H]1C[C@@H]1OC(F)(F)F,0.000

C7H10O5

isomer,ΔH relative to the lowest isomer listed (eV)
COCOC(=O)/C=C/OC(C)=O,0.000
COCOC(=O)/C=C\OC(C)=O,0.091